# Calculated reaction thermochemistry (gas phase, 298.15 K, ±0.5 to 1.1 kcal/mol)

reaction: type; reaction enthalpy (kcal/mol); Gibbs energy of reaction (kcal/mol)
CNS(=O)(=O)CCO → C=CS(=O)(=O)NC + water (O): loss of water; 13.1; 1.7
CNS(=O)(=O)CCO + methane (C) → ethanol (CCO) + CNS(C)(=O)=O: exchange of groups with methane; 4.8; 2.1
CNS(=O)(=O)CCO + chlorine (ClCl) → CNS(=O)(=O)CC(O)Cl + hydrogen chloride (Cl): chlorination of a saturated carbon; -31.9; -31.4
CNS(=O)(=O)CCO + methane (C) → CCS(=O)(=O)NC + methanol (CO): exchange of groups with methane; 6.8; 4.2
[N-]=[N+]=NC=CCS + acetylene (C#C) → SCC=Cn1ccnn1: addition of acetylene to the azide; -63.6; -51.0
[N-]=[N+]=NC=CCS + hydrogen bromide (Br) → [N-]=[N+]=NC(Br)CCS: addition of hydrogen bromide to the C=C bond; -15.1; -4.1
[N-]=[N+]=NC=CCS + hydrogen chloride (Cl) → [N-]=[N+]=NCC(Cl)CS: addition of hydrogen chloride to the C=C bond; -12.1; -1.1
[N-]=[N+]=NC=CCS + hydrogen chloride (Cl) → [N-]=[N+]=NC(Cl)CCS: addition of hydrogen chloride to the C=C bond; -13.2; -2.2
C#CN1CCN(Cl)CC1 + chlorine (ClCl) → C#CN1CCN(Cl)C(Cl)C1 + hydrogen chloride (Cl): chlorination of a saturated carbon; -30.5; -29.8
C#CN1CCN(Cl)CC1 + hydrogen ([H][H]) → C=CN1CCN(Cl)CC1: hydrogenation of the C#C bond to C=C; -47.1; -37.8
C#CN1CCN(Cl)CC1 + chlorine (ClCl) → C#CN1CCN(Cl)CC1Cl + hydrogen chloride (Cl): chlorination of a saturated carbon; -30.8; -30.2
CCc1ccc2c(C)c[nH]c2c1 + chlorine (ClCl) → CCc1ccc2c(CCl)c[nH]c2c1 + hydrogen chloride (Cl): chlorination of a saturated carbon; -28.0; -27.4
CCc1ccc2c(C)c[nH]c2c1 + nitric acid (O[N+](=O)[O-]) → CCc1cc2[nH]cc(C)c2cc1[N+](=O)[O-] + water (O): nitration of the aromatic ring with nitric acid; -29.9; -27.9
CCc1ccc2c(C)c[nH]c2c1 + nitric acid (O[N+](=O)[O-]) → CCc1cc([N+](=O)[O-])c2c(C)c[nH]c2c1 + water (O): nitration of the aromatic ring with nitric acid; -29.0; -27.2
CCc1ccc2c(C)c[nH]c2c1 + methane (C) → ethane (CC) + Cc1ccc2c(C)c[nH]c2c1: exchange of groups with methane; 2.7; 1.4
CC(=O)CCC(O)C(O)Cc1ccccc1 → CC(=O)CCC(=O)C(O)Cc1ccccc1 + hydrogen ([H][H]): loss of hydrogen from the alcohol; 14.5; 5.6
CC(=O)CCC(O)C(O)Cc1ccccc1 → CC(=O)CCC(O)=CCc1ccccc1 + water (O): loss of water; 7.5; -4.2
CC(=O)CCC(O)C(O)Cc1ccccc1 + nitric acid (O[N+](=O)[O-]) → CC(=O)CCC(O)C(O)Cc1cccc([N+](=O)[O-])c1 + water (O): nitration of the aromatic ring with nitric acid; -30.9; -28.8
CC(=O)CCC(O)C(O)Cc1ccccc1 + methylamine (CN) → CN=C(C)CCC(O)C(O)Cc1ccccc1 + water (O): imine formation with methylamine; -0.5; 1.7
NC(=O)c1ccc2c(-c3ccccc3)c[nH]c2c1 + water (O) → ammonia (N) + O=C(O)c1ccc2c(-c3ccccc3)c[nH]c2c1: hydrolysis of the C(=O)-N bond; -0.2; -0.1
NC(=O)c1ccc2c(-c3ccccc3)c[nH]c2c1 + methane (C) → Cc1ccc2c(-c3ccccc3)c[nH]c2c1 + formamide (NC=O): exchange of groups with methane; 9.6; 6.3
NC(=O)c1ccc2c(-c3ccccc3)c[nH]c2c1 + nitric acid (O[N+](=O)[O-]) → NC(=O)c1ccc2c(-c3ccccc3[N+](=O)[O-])c[nH]c2c1 + water (O): nitration of the aromatic ring with nitric acid; -26.5; -25.0
NC(=O)c1ccc2c(-c3ccccc3)c[nH]c2c1 + chlorine (ClCl) → NC(=O)c1ccc2c(-c3ccc(Cl)cc3)c[nH]c2c1 + hydrogen chloride (Cl): chlorination of the aromatic ring; -29.5; -28.8